**Proton affinities (computed, gas phase, 298.15 K, ±0.5 kcal/mol)**

**CC(=O)CC(=O)OCN(C)C**

ion formed: atom; proton affinity (kcal/mol)
CC(=O)CC(=O)OC[NH+](C)C: N; 230.4

**CC(=O)c1cccc(N(C)C)n1**

CC(=O)c1cccc(N(C)C)[nH+]1: N; 234.6
CC(=[OH+])c1cccc(N(C)C)n1: O; 218.8
CC(=O)c1cccc([NH+](C)C)n1: N; 218.7

**CC(O)C(O)C(C)(C)C**

CC([OH2+])C(O)C(C)(C)C: O; 202.3
CC(O)C([OH2+])C(C)(C)C: O; 201.9

**Nc1ccc(COCc2ccc(N)cc2)cc1**

Nc1ccc(COCc2ccc([NH3+])cc2)cc1: N; 223.6
Nc1ccc(C[OH+]Cc2ccc(N)cc2)cc1: O; 214.4

**OCCCc1cccc(C(F)(F)F)c1**

[OH2+]CCCc1cccc(C(F)(F)F)c1: O; 194.7

**NC1CCC(=O)C(C2CC2)C1**

[NH3+]C1CCC(=O)C(C2CC2)C1: N; 216.7
NC1CCC(=[OH+])C(C2CC2)C1: O; 211.7

**CN1CCC([N+](=O)[O-])CC1=O**

CN1CCC([N+](=O)[O-])CC1=[OH+]: O; 214.7

**CC(=O)CCN(C)C=O**

CC(=O)CCN(C)C=[OH+]: O; 221.9

**C#CC1CC(=O)N(C)C1**

C#CC1CC(=[OH+])N(C)C1: O; 215.7

**O=C(OCOc1ccccc1)c1nnsc1C(=O)CB(O)O**

O=C(OCOc1ccccc1)c1[nH+]nsc1C(=O)CB(O)O: N; 206.3
O=C(CB(O)O)c1snnc1C(=[OH+])OCOc1ccccc1: O; 199.9
O=C(OCOc1ccccc1)c1n[nH+]sc1C(=O)CB(O)O: N; 198.3
O=C(OCOc1ccccc1)c1nnsc1C(=[OH+])CB(O)O: O; 190.9

**COCN=CCCl**

COC[NH+]=CCCl: N; 219.7
C[OH+]CN=CCCl: O; 192.7

**CC(C)CC=CC(=O)Cc1ccccc1**

CC(C)CC=CC(=[OH+])Cc1ccccc1: O; 213.9